## Conformers, calculated (isolated molecules, atoms numbered as in the SMILES, hydrogens last, ±0.004 eV)

### O=C(N[C@@H]1CCCSC1)c1ccc2c(c1)CCC2

{"conformer": "1", "shape": "O1-C2-N3-C4 -4°; C2-N3-C4-C5 -79°; O1-C2-C10-C11 -16°; N3 on C4 axial", "energy_above_the_lowest_ev": 0.000}
{"conformer": "2", "shape": "O1-C2-N3-C4 9°; C2-N3-C4-C5 -156°; O1-C2-C10-C11 156°; N3 on C4 axial", "energy_above_the_lowest_ev": 0.042}
{"conformer": "3", "shape": "O1-C2-N3-C4 -2°; C2-N3-C4-C5 -158°; O1-C2-C10-C11 -154°; N3 on C4 equatorial", "energy_above_the_lowest_ev": 0.057}
{"conformer": "4", "shape": "O1-C2-N3-C4 -3°; C2-N3-C4-C5 -158°; O1-C2-C10-C11 23°; N3 on C4 equatorial", "energy_above_the_lowest_ev": 0.062}
{"conformer": "5", "shape": "O1-C2-N3-C4 0°; C2-N3-C4-C5 64°; O1-C2-C10-C11 -154°; N3 on C4 equatorial", "energy_above_the_lowest_ev": 0.112}

### O=C(NCC(F)(F)F)c1cccc([N+](=O)[O-])c1

{"conformer": "1", "shape": "O1-C2-N3-C4 5°; C2-N3-C4-C5 102°; N3-C4-C5-F6 59°; O1-C2-C9-C10 -20°; C12-C13-N14-O15 -1°", "energy_above_the_lowest_ev": 0.000}
{"conformer": "2", "shape": "O1-C2-N3-C4 2°; C2-N3-C4-C5 113°; N3-C4-C5-F6 58°; O1-C2-C9-C10 21°; C12-C13-N14-O15 -2°", "energy_above_the_lowest_ev": 0.005}
{"conformer": "3", "shape": "O1-C2-N3-C4 -1°; C2-N3-C4-C5 -116°; N3-C4-C5-F6 -59°; O1-C2-C9-C10 152°; C12-C13-N14-O15 -1°", "energy_above_the_lowest_ev": 0.033}
{"conformer": "4", "shape": "O1-C2-N3-C4 -150°; C2-N3-C4-C5 79°; N3-C4-C5-F6 179°; O1-C2-C9-C10 41°; C12-C13-N14-O15 -1°", "energy_above_the_lowest_ev": 0.188}

### C=C(C)C[SiH2][N+](=O)[O-]

{"conformer": "1", "shape": "C1-C2-C4-Si5 -90°; C2-C4-Si5-N6 68°; C4-Si5-N6-O7 -133°", "energy_above_the_lowest_ev": 0.000}
{"conformer": "2", "shape": "C1-C2-C4-Si5 82°; C2-C4-Si5-N6 169°; C4-Si5-N6-O7 126°", "energy_above_the_lowest_ev": 0.016}
{"conformer": "3", "shape": "C1-C2-C4-Si5 104°; C2-C4-Si5-N6 72°; C4-Si5-N6-O7 -126°", "energy_above_the_lowest_ev": 0.021}
{"conformer": "4", "shape": "C1-C2-C4-Si5 -1°; C2-C4-Si5-N6 65°; C4-Si5-N6-O7 54°", "energy_above_the_lowest_ev": 0.061}
{"conformer": "5", "shape": "C1-C2-C4-Si5 0°; C2-C4-Si5-N6 180°; C4-Si5-N6-O7 0°", "energy_above_the_lowest_ev": 0.066}